Calculated positions (Å), relaxed molecules. Atoms in the order of the SMILES, hydrogens last

CC(=O)O[C@H](c1ccccc1)[S@](C)=O

atom x y z
C1 3.461 -0.925 1.358
C2 2.191 -0.231 1.726
O3 1.945 0.304 2.767
O4 1.300 -0.298 0.684
C5 0.216 0.594 0.747
C6 -1.045 0.000 0.212
C7 -2.232 0.724 0.335
C8 -3.413 0.226 -0.202
C9 -3.419 -0.999 -0.859
C10 -2.239 -1.725 -0.976
C11 -1.053 -1.227 -0.446
S12 0.724 2.093 -0.232
C13 0.803 1.293 -1.838
O14 2.128 2.348 0.165
H15 4.049 -1.106 2.249
H16 3.252 -1.855 0.837
H17 4.010 -0.271 0.681
H18 0.103 0.971 1.763
H19 -2.232 1.674 0.854
H20 -4.328 0.792 -0.103
H21 -4.338 -1.389 -1.272
H22 -2.239 -2.681 -1.478
H23 -0.135 -1.789 -0.534
H24 1.447 0.419 -1.761
H25 1.243 2.030 -2.504
H26 -0.197 1.026 -2.173

FC(F)(F)[C@H]1CC[C@@H](c2ccc(Cl)cc2)C1

atom x y z
F1 2.194 -2.295 3.302
C2 1.417 -1.304 2.844
F3 1.434 -0.334 3.768
F4 0.162 -1.783 2.804
C5 1.877 -0.808 1.500
C6 1.755 -1.908 0.422
C7 0.542 -1.503 -0.412
C8 0.642 0.025 -0.445
C9 -0.579 0.728 -0.970
C10 -0.515 1.489 -2.135
C11 -1.639 2.130 -2.645
C12 -2.846 2.007 -1.976
Cl13 -4.254 2.801 -2.597
C14 -2.943 1.254 -0.812
C15 -1.810 0.622 -0.319
C16 1.008 0.370 1.008
H17 2.914 -0.508 1.642
H18 1.672 -2.904 0.853
H19 2.650 -1.896 -0.199
H20 0.539 -1.945 -1.406
H21 -0.380 -1.796 0.092
H22 1.488 0.291 -1.086
H23 0.429 1.583 -2.659
H24 -1.581 2.719 -3.549
H25 -3.893 1.168 -0.306
H26 -1.895 0.034 0.587
H27 1.518 1.326 1.092
H28 0.098 0.436 1.604

Nc1nc(=O)[nH]cc1CC(=O)O

atom x y z
N1 -1.389 0.125 1.655
C2 -0.174 0.458 1.152
N3 0.479 1.426 1.750
C4 1.726 1.793 1.313
O5 2.406 2.668 1.806
N6 2.226 1.095 0.197
C7 1.566 0.082 -0.405
C8 0.343 -0.299 0.033
C9 -0.389 -1.465 -0.571
C10 -1.592 -1.010 -1.357
O11 -2.671 -0.763 -0.876
O12 -1.330 -0.869 -2.664
H13 -1.734 0.758 2.357
H14 -2.070 -0.296 1.041
H15 3.138 1.382 -0.115
H16 2.066 -0.403 -1.232
H17 0.280 -2.018 -1.227
H18 -0.746 -2.132 0.214
H19 -2.137 -0.531 -3.075

CS(=O)(=O)/C=C/C=C/N

atom x y z
C1 -1.422 -0.958 -2.832
S2 -0.158 -1.614 -1.783
O3 -0.791 -2.498 -0.846
O4 0.890 -2.097 -2.636
C5 0.437 -0.222 -0.923
C6 0.200 -0.091 0.391
C7 0.687 0.978 1.217
C8 0.403 1.014 2.535
N9 0.755 2.012 3.406
H10 -2.213 -0.542 -2.217
H11 -0.986 -0.203 -3.482
H12 -1.790 -1.795 -3.422
H13 1.036 0.466 -1.505
H14 -0.395 -0.864 0.868
H15 1.289 1.759 0.766
H16 -0.197 0.226 2.972
H17 1.473 2.651 3.112
H18 0.783 1.781 4.381

O=C(O)CC(=O)/N=C/Cc1ccccc1

atom x y z
O1 0.636 0.644 -2.845
C2 0.427 1.515 -2.043
O3 -0.718 1.607 -1.337
C4 1.377 2.623 -1.674
C5 1.745 2.595 -0.199
O6 1.951 3.589 0.447
N7 1.912 1.288 0.292
C8 1.112 0.892 1.196
C9 1.127 -0.518 1.693
C10 -0.064 -1.231 1.091
C11 -1.190 -1.532 1.853
C12 -2.302 -2.130 1.265
C13 -2.298 -2.426 -0.093
C14 -1.175 -2.128 -0.861
C15 -0.065 -1.533 -0.272
H16 -1.244 0.825 -1.550
H17 0.930 3.592 -1.886
H18 2.283 2.503 -2.264
H19 0.323 1.546 1.579
H20 2.059 -0.989 1.388
H21 1.057 -0.530 2.781
H22 -1.198 -1.301 2.910
H23 -3.168 -2.362 1.868
H24 -3.160 -2.890 -0.549
H25 -1.160 -2.358 -1.917
H26 0.800 -1.291 -0.876

C#C/C=C/C=C/C=C\P(C)C

atom x y z
C1 6.162 -1.778 0.972
C2 5.277 -1.155 0.433
C3 4.260 -0.407 -0.218
C4 2.951 -0.506 0.090
C5 1.928 0.261 -0.574
C6 0.616 0.172 -0.272
C7 -0.394 0.951 -0.954
C8 -1.720 0.909 -0.711
P9 -2.517 -0.148 0.534
C10 -3.825 -0.876 -0.535
C11 -3.532 1.138 1.368
H12 6.931 -2.330 1.451
H13 4.575 0.276 -0.999
H14 2.641 -1.190 0.872
H15 2.248 0.942 -1.357
H16 0.290 -0.507 0.508
H17 -0.030 1.622 -1.726
H18 -2.366 1.554 -1.302
H19 -4.354 -0.112 -1.106
H20 -4.542 -1.406 0.093
H21 -3.379 -1.591 -1.223
H22 -4.076 1.755 0.652
H23 -4.249 0.652 2.030
H24 -2.890 1.776 1.973

N#CCSC[SiH3]

atom x y z
N1 1.097 -0.988 2.902
C2 0.824 0.012 2.390
C3 0.440 1.236 1.696
S4 0.652 1.093 -0.097
C5 -0.404 -0.324 -0.424
Si6 -0.401 -0.734 -2.259
H7 1.074 2.059 2.021
H8 -0.594 1.478 1.938
H9 -1.427 -0.110 -0.108
H10 -0.041 -1.189 0.136
H11 -1.250 -1.921 -2.464
H12 -0.946 0.403 -3.023
H13 0.974 -1.014 -2.707

c1ccc(C[C@H]2CN2)cc1

atom x y z
C1 3.028 0.893 -0.236
C2 2.076 1.468 0.602
C3 0.858 0.837 0.816
C4 0.572 -0.381 0.197
C5 -0.766 -1.042 0.399
C6 -1.860 -0.335 -0.357
C7 -3.259 -0.364 0.113
N8 -2.431 0.841 0.312
C9 1.530 -0.949 -0.640
C10 2.751 -0.319 -0.857
H11 3.976 1.383 -0.400
H12 2.287 2.409 1.092
H13 0.113 1.287 1.460
H14 -0.715 -2.083 0.074
H15 -1.033 -1.037 1.457
H16 -1.706 -0.260 -1.427
H17 -3.495 -0.895 1.023
H18 -4.050 -0.326 -0.623
H19 -2.682 1.541 -0.375
H20 1.321 -1.897 -1.120
H21 3.485 -0.775 -1.507